Binding of pairs of molecules (computed, gas phase, best geometry found, against the relaxed molecules far apart, ±0.4 kJ/mol)

pair                                            energy gained on contact (kJ/mol)  closest contact
CS(=O)(=O)C=O with aniline, Nc1ccccc1           34                                 O···H 2.39 Å
hydrosulfide, [SH-] with nitrogen, N#N          10                                 S···N 3.43 Å
OCO with formaldehyde, C=O                      30                                 H···O 1.94 Å
[SiH3]c1cccs1 with N-methylacetamide, CNC(C)=O  22                                 H···H 2.64 Å